**Calculated deprotonation enthalpies (isolated molecules, 298.15 K, ±0.4 kcal/mol)**

**O=Cc1ccc(O)cc1**

ion formed: atom, deprotonation enthalpy (kcal/mol)
- O=Cc1ccc([O-])cc1: O, 332.9

**CCC(=O)C(=O)F**

- C[CH-]C(=O)C(=O)F: C, 345.9

**OCn1cncn1**

- [O-]Cn1cncn1: O, 351.1

**CC(=O)OC=NN**

- [CH2-]C(=O)OC=NN: C, 356.6
- CC(=O)OC=N[NH-]: N, 369.9

**COc1ccc(N)o1**

- COc1ccc([NH-])o1: N, 365.2

**NC1CNc2nnoc21**

- NC1C[N-]c2nnoc21: N, 356.1